Calculated conformers (isolated molecules, atoms numbered as in the SMILES, hydrogens last, from a machine-learned potential, ±0.1 kcal/mol)

CNC[P@](C)[C@H]1CCC[C@]1(NCc1cccc(CN)c1)OC:

{"conformer": "1", "shape": "C1-N2-C3-P4 -177°; N2-C3-P4-C5 -78°; C3-P4-C6-C7 52°; C9-C10-N11-C12 -168°; C10-N11-C12-C13 -178°", "energy_above_the_lowest_kcal_per_mol": 0.00}
{"conformer": "2", "shape": "C1-N2-C3-P4 -179°; N2-C3-P4-C5 55°; C3-P4-C6-C7 85°; C9-C10-N11-C12 -63°; C10-N11-C12-C13 -83°", "energy_above_the_lowest_kcal_per_mol": 1.06}
{"conformer": "3", "shape": "C1-N2-C3-P4 170°; N2-C3-P4-C5 53°; C3-P4-C6-C7 155°; C9-C10-N11-C12 -60°; C10-N11-C12-C13 -176°", "energy_above_the_lowest_kcal_per_mol": 1.25}
{"conformer": "4", "shape": "C1-N2-C3-P4 -82°; N2-C3-P4-C5 -73°; C3-P4-C6-C7 164°; C9-C10-N11-C12 -62°; C10-N11-C12-C13 -103°", "energy_above_the_lowest_kcal_per_mol": 3.33}
{"conformer": "5", "shape": "C1-N2-C3-P4 178°; N2-C3-P4-C5 -70°; C3-P4-C6-C7 -87°; C9-C10-N11-C12 -54°; C10-N11-C12-C13 76°", "energy_above_the_lowest_kcal_per_mol": 4.65}

CNC[P@](C)N1CCCC1:

{"conformer": "1", "shape": "C1-N2-C3-P4 174°; N2-C3-P4-C5 174°; C3-P4-N6-C7 37°", "energy_above_the_lowest_kcal_per_mol": 0.00}
{"conformer": "2", "shape": "C1-N2-C3-P4 72°; N2-C3-P4-C5 172°; C3-P4-N6-C7 -152°", "energy_above_the_lowest_kcal_per_mol": 0.38}
{"conformer": "3", "shape": "C1-N2-C3-P4 -177°; N2-C3-P4-C5 -78°; C3-P4-N6-C7 53°", "energy_above_the_lowest_kcal_per_mol": 0.77}
{"conformer": "4", "shape": "C1-N2-C3-P4 -180°; N2-C3-P4-C5 -78°; C3-P4-N6-C7 61°", "energy_above_the_lowest_kcal_per_mol": 1.03}
{"conformer": "5", "shape": "C1-N2-C3-P4 168°; N2-C3-P4-C5 52°; C3-P4-N6-C7 165°", "energy_above_the_lowest_kcal_per_mol": 1.37}